# Bond lengths and angles, calculated (isolated molecules, atoms numbered as in the SMILES, hydrogens last)

## O=C[C@@H](O)/C=C\C(=O)[C@H]1CO1

bond: length (Å)
O1=C2: 1.207
C2-C3: 1.520
C3-O4: 1.400
C3-C5: 1.503
C5=C6: 1.341
C6-C7: 1.475
C7=O8: 1.219
C7-C9: 1.496
C9-C10: 1.469
C10-O11: 1.421
O11-C9: 1.427
C2-H12: 1.096
C3-H13: 1.094
O4-H14: 0.968
C5-H15: 1.083
C6-H16: 1.081
C9-H17: 1.082
C10-H18: 1.081
C10-H19: 1.083

angle: value (degrees)
O1-C2-C3: 120.5
C2-C3-O4: 110.0
C2-C3-C5: 109.4
O4-C3-C5: 109.9
C3-C5-C6: 127.4
C5-C6-C7: 123.1
C6-C7-O8: 123.4
C6-C7-C9: 117.5
O8-C7-C9: 119.0
C7-C9-C10: 119.4
C7-C9-O11: 117.3
C10-C9-O11: 58.8
C9-C10-O11: 59.1
C10-O11-C9: 62.1

## O=C[C@@H](O)/C=C/C(=O)F

bond: length (Å)
O1=C2: 1.205
C2-C3: 1.518
C3-O4: 1.392
C3-C5: 1.500
C5=C6: 1.333
C6-C7: 1.467
C7=O8: 1.185
C7-F9: 1.354
C2-H10: 1.100
C3-H11: 1.101
O4-H12: 0.967
C5-H13: 1.083
C6-H14: 1.079

angle: value (degrees)
O1-C2-C3: 121.0
C2-C3-O4: 110.5
C2-C3-C5: 109.4
O4-C3-C5: 112.8
C3-C5-C6: 122.9
C5-C6-C7: 122.6
C6-C7-O8: 127.1
C6-C7-F9: 112.7
O8-C7-F9: 120.1

## O=C[C@@H](O)/C=C\C(=O)F

bond: length (Å)
O1=C2: 1.206
C2-C3: 1.523
C3-O4: 1.398
C3-C5: 1.503
C5=C6: 1.339
C6-C7: 1.466
C7=O8: 1.189
C7-F9: 1.345
C2-H10: 1.097
C3-H11: 1.094
O4-H12: 0.968
C5-H13: 1.083
C6-H14: 1.079

angle: value (degrees)
O1-C2-C3: 120.4
C2-C3-O4: 110.1
C2-C3-C5: 109.5
O4-C3-C5: 109.8
C3-C5-C6: 127.6
C5-C6-C7: 122.4
C6-C7-O8: 128.6
C6-C7-F9: 111.1
O8-C7-F9: 120.3

## O=C[C@@H](O)/C=C\C(=O)c1ccc(Cl)cc1

bond: length (Å)
O1=C2: 1.208
C2-C3: 1.521
C3-O4: 1.401
C3-C5: 1.503
C5=C6: 1.340
C6-C7: 1.480
C7=O8: 1.223
C7-C9: 1.490
C9:C10: 1.397
C10:C11: 1.385
C11:C12: 1.392
C12-Cl13: 1.727
C12:C14: 1.388
C14:C15: 1.389
C15:C9: 1.395
C2-H16: 1.096
C3-H17: 1.094
O4-H18: 0.968
C5-H19: 1.083
C6-H20: 1.081
C10-H21: 1.080
C11-H22: 1.080
C14-H23: 1.079
C15-H24: 1.080

angle: value (degrees)
O1-C2-C3: 120.5
C2-C3-O4: 110.0
C2-C3-C5: 109.3
O4-C3-C5: 109.9
C3-C5-C6: 127.5
C5-C6-C7: 123.1
C6-C7-O8: 121.0
C6-C7-C9: 118.7
O8-C7-C9: 120.4
C7-C9-C10: 118.2
C7-C9-C15: 122.5
C10-C9-C15: 119.3
C9-C10-C11: 120.6
C10-C11-C12: 119.0

## O=C/C=C/[C@@H](O)CO

bond: length (Å)
O1=C2: 1.211
C2-C3: 1.467
C3=C4: 1.336
C4-C5: 1.490
C5-O6: 1.408
C5-C7: 1.518
C7-O8: 1.421
C2-H9: 1.106
C3-H10: 1.080
C4-H11: 1.086
C5-H12: 1.098
O6-H13: 0.962
C7-H14: 1.092
C7-H15: 1.093
O8-H16: 0.958

angle: value (degrees)
O1-C2-C3: 124.3
C2-C3-C4: 119.6
C3-C4-C5: 124.9
C4-C5-O6: 109.8
C4-C5-C7: 110.5
O6-C5-C7: 110.3
C5-C7-O8: 106.0

## O=C/C=C\[C@@H](O)CO

bond: length (Å)
O1=C2: 1.218
C2-C3: 1.468
C3=C4: 1.342
C4-C5: 1.510
C5-O6: 1.419
C5-C7: 1.514
C7-O8: 1.413
C2-H9: 1.101
C3-H10: 1.082
C4-H11: 1.084
C5-H12: 1.095
O6-H13: 0.966
C7-H14: 1.089
C7-H15: 1.092
O8-H16: 0.962

angle: value (degrees)
O1-C2-C3: 125.0
C2-C3-C4: 124.5
C3-C4-C5: 125.6
C4-C5-O6: 111.6
C4-C5-C7: 110.9
O6-C5-C7: 105.7
C5-C7-O8: 110.9